## Interaction energies, computed (gas phase, molecules kept rigid in the shapes that they have in contact, zero with the same shapes far apart, ±0.1 kcal/mol)

### ClC1=CC1 and CO, Cl···C

{"distance_angstrom": 3.38, "energy_kcal_per_mol": -1.4}
{"distance_angstrom": 3.58, "energy_kcal_per_mol": -2.8}
{"distance_angstrom": 3.78, "energy_kcal_per_mol": -3.1}
{"distance_angstrom": 3.98, "energy_kcal_per_mol": -2.9}
{"distance_angstrom": 4.18, "energy_kcal_per_mol": -2.5}
{"distance_angstrom": 4.48, "energy_kcal_per_mol": -1.9}
{"distance_angstrom": 4.78, "energy_kcal_per_mol": -1.3}
{"distance_angstrom": 5.28, "energy_kcal_per_mol": -0.8}
{"distance_angstrom": 5.78, "energy_kcal_per_mol": -0.4}
{"distance_angstrom": 6.78, "energy_kcal_per_mol": -0.2}
{"distance_angstrom": 7.78, "energy_kcal_per_mol": -0.1}
{"distance_angstrom": 9.78, "energy_kcal_per_mol": 0.0}

### C=C(C)F and c1ccncc1, C···C

{"distance_angstrom": 2.98, "energy_kcal_per_mol": -1.5}
{"distance_angstrom": 3.18, "energy_kcal_per_mol": -3.0}
{"distance_angstrom": 3.38, "energy_kcal_per_mol": -3.3}
{"distance_angstrom": 3.58, "energy_kcal_per_mol": -3.1}
{"distance_angstrom": 3.78, "energy_kcal_per_mol": -2.7}
{"distance_angstrom": 4.08, "energy_kcal_per_mol": -2.1}
{"distance_angstrom": 4.38, "energy_kcal_per_mol": -1.6}
{"distance_angstrom": 4.88, "energy_kcal_per_mol": -1.0}
{"distance_angstrom": 5.38, "energy_kcal_per_mol": -0.6}
{"distance_angstrom": 6.38, "energy_kcal_per_mol": -0.3}
{"distance_angstrom": 7.38, "energy_kcal_per_mol": -0.2}
{"distance_angstrom": 9.38, "energy_kcal_per_mol": -0.1}